Calculated bond strengths of C=C(C)C(N)(C#N)CC (isolated molecules, 298.15 K, from a machine-learned potential, ±0.5 kcal/mol)

{"bond": "C-H", "radicals_formed": "[CH]=C(C)C(N)(C#N)CC + [H] (hydrogen atom)", "bond_dissociation_enthalpy_kcal_per_mol": 112.2}
{"bond": "N-H", "radicals_formed": "C=C(C)C([NH])(C#N)CC + [H] (hydrogen atom)", "bond_dissociation_enthalpy_kcal_per_mol": 103.2}
{"bond": "C-H", "radicals_formed": "[CH2]CC(N)(C#N)C(=C)C + [H] (hydrogen atom)", "bond_dissociation_enthalpy_kcal_per_mol": 102.0}
{"bond": "C-C", "radicals_formed": "C=[C]C(N)(C#N)CC + [CH3] (methyl radical)", "bond_dissociation_enthalpy_kcal_per_mol": 101.7}
{"bond": "C-C", "radicals_formed": "C=C(C)[C](N)CC + [C]#N", "bond_dissociation_enthalpy_kcal_per_mol": 100.2}
{"bond": "C-H", "radicals_formed": "C=C(C)C(N)(C#N)[CH]C + [H] (hydrogen atom)", "bond_dissociation_enthalpy_kcal_per_mol": 100.0}
{"bond": "C-C", "radicals_formed": "[CH2]C(N)(C#N)C(=C)C + [CH3] (methyl radical)", "bond_dissociation_enthalpy_kcal_per_mol": 92.2}
{"bond": "C-H", "radicals_formed": "[CH2]C(=C)C(N)(C#N)CC + [H] (hydrogen atom)", "bond_dissociation_enthalpy_kcal_per_mol": 89.0}
{"bond": "C-C", "radicals_formed": "C=[C]C + CC[C](N)C#N", "bond_dissociation_enthalpy_kcal_per_mol": 82.2}
{"bond": "C-N", "radicals_formed": "C=C(C)[C](C#N)CC + [NH2] (amino radical)", "bond_dissociation_enthalpy_kcal_per_mol": 67.7}
{"bond": "C-C", "radicals_formed": "C=C(C)[C](N)C#N + [CH2]C (ethyl radical)", "bond_dissociation_enthalpy_kcal_per_mol": 64.9}